Relaxed molecules, computed positions (Å). Atoms in the order of the SMILES, hydrogens last

CS(=O)(=O)C[C@@](N)(C#N)CC#N

21
CS(=O)(=O)C[C@@](N)(C#N)CC#N
C -0.40 0.25 -2.78
S -0.10 1.43 -1.51
O -1.37 1.82 -0.95
O 0.80 2.42 -2.02
C 0.82 0.56 -0.24
C 0.01 -0.21 0.81
N -0.73 0.72 1.64
C -0.85 -1.23 0.15
N -1.51 -2.01 -0.38
C 1.02 -0.96 1.70
C 0.36 -1.63 2.82
N -0.20 -2.14 3.69
H 0.55 -0.09 -3.17
H -1.00 -0.57 -2.39
H -0.94 0.79 -3.54
H 1.53 -0.09 -0.75
H 1.36 1.36 0.27
H -1.35 1.27 1.07
H -1.27 0.23 2.34
H 1.58 -1.69 1.12
H 1.72 -0.22 2.10

NC(=O)C=C(C1CC1)C1CC1

24
NC(=O)C=C(C1CC1)C1CC1
N 0.14 -0.16 -3.74
C -0.52 0.05 -2.56
O -1.69 0.38 -2.54
C 0.36 -0.14 -1.37
C -0.03 -0.15 -0.08
C 0.99 -0.29 1.00
C 2.45 -0.06 0.78
C 1.65 0.94 1.56
C -1.44 -0.01 0.34
C -1.98 -0.89 1.45
C -1.78 0.57 1.70
H -0.43 -0.17 -4.58
H 1.03 -0.62 -3.77
H 1.40 -0.29 -1.59
H 0.75 -1.05 1.74
H 2.79 0.23 -0.20
H 3.14 -0.69 1.33
H 1.79 1.01 2.62
H 1.41 1.88 1.06
H -2.12 0.21 -0.46
H -1.31 -1.58 1.93
H -2.99 -1.25 1.31
H -0.96 0.85 2.34
H -2.65 1.21 1.74

O=C(O)/C=C(/CCl)C1CC1

19
O=C(O)/C=C(/CCl)C1CC1
O 0.44 2.70 0.52
C -0.57 2.43 -0.09
O -1.45 3.38 -0.47
C -1.05 1.10 -0.51
C -0.42 -0.07 -0.31
C -1.09 -1.30 -0.83
Cl -0.46 -1.74 -2.45
C 0.87 -0.22 0.38
C 0.99 -1.23 1.51
C 1.71 -1.46 0.22
H -1.08 4.22 -0.17
H -2.00 1.11 -1.03
H -0.93 -2.16 -0.20
H -2.16 -1.14 -0.96
H 1.41 0.70 0.54
H 1.55 -0.92 2.37
H 0.12 -1.84 1.72
H 1.35 -2.24 -0.43
H 2.78 -1.32 0.21

C#CCC(=O)OCOC(C)=O

19
C#CCC(=O)OCOC(C)=O
C -4.45 -0.96 -1.08
C -3.50 -0.27 -0.80
C -2.37 0.58 -0.47
C -1.36 -0.09 0.43
O -1.39 -1.21 0.84
O -0.37 0.80 0.72
C 0.68 0.30 1.52
O 1.62 -0.38 0.72
C 2.53 0.41 0.07
C 3.44 -0.43 -0.77
O 2.57 1.60 0.19
H -5.28 -1.57 -1.32
H -1.84 0.90 -1.37
H -2.70 1.50 0.02
H 1.14 1.17 1.98
H 0.31 -0.43 2.23
H 3.91 -1.19 -0.15
H 4.19 0.20 -1.23
H 2.86 -0.94 -1.53

COC(=O)C/C(O)=C\c1ccc(N)cc1

28
COC(=O)C/C(O)=C\c1ccc(N)cc1
C 0.31 -3.60 -2.40
O 0.22 -2.20 -2.07
C 1.38 -1.57 -2.00
O 2.45 -2.10 -2.20
C 1.24 -0.11 -1.63
C 2.12 0.21 -0.45
O 3.46 0.02 -0.67
C 1.71 0.74 0.71
C 0.32 1.02 1.10
C -0.73 0.12 0.91
C -2.02 0.42 1.30
C -2.32 1.64 1.91
N -3.61 1.92 2.37
C -1.27 2.54 2.14
C 0.02 2.23 1.74
H 0.81 -3.72 -3.36
H -0.71 -3.95 -2.44
H 0.88 -4.12 -1.63
H 1.60 0.46 -2.49
H 0.21 0.14 -1.44
H 3.55 -0.70 -1.31
H 2.49 1.00 1.41
H -0.52 -0.85 0.47
H -2.81 -0.30 1.15
H -3.81 2.90 2.45
H -4.33 1.44 1.86
H -1.47 3.48 2.63
H 0.81 2.94 1.92

CP(C)c1ccc(B(O)O)o1

21
CP(C)c1ccc(B(O)O)o1
C -1.34 -0.44 2.43
P -2.20 -0.21 0.82
C -2.18 1.63 0.74
C -0.84 -0.58 -0.31
C -0.79 -1.41 -1.38
C 0.53 -1.33 -1.92
C 1.21 -0.44 -1.14
B 2.66 0.11 -1.14
O 3.08 1.01 -0.21
O 3.52 -0.33 -2.10
O 0.38 0.02 -0.14
H -1.13 -1.49 2.58
H -0.40 0.12 2.47
H -1.99 -0.10 3.23
H -1.18 2.03 0.90
H -2.55 1.95 -0.24
H -2.85 2.02 1.50
H -1.61 -2.02 -1.74
H 0.93 -1.84 -2.77
H 2.38 1.24 0.41
H 4.39 0.07 -2.01